# Computed reaction enthalpies from bond strengths (isolated molecules, 298.15 K, bond dissociation enthalpies in kcal/mol, from a machine-learned potential, ±0.5 kcal/mol)

N#CCC(N)CCl + F → NF + N#CCCCCl; broken N-C in N#CCC(N)CCl 87.6, F-H in F 136.3; formed N-F in NF 69.7, C-H in N#CCCCCl 100.0; ΔH 223.9 - 169.7 = 54.2 kcal/mol

NC(=O)CC(N)CC=O + BrBr → NC(Br)CC=O + NC(=O)CBr; broken C-C in NC(=O)CC(N)CC=O 81.7, Br-Br in BrBr 46.0; formed C-Br in NC(Br)CC=O 65.5, C-Br in NC(=O)CBr 66.2; ΔH 127.7 - 131.7 = -4.0 kcal/mol